**Bond dissociation enthalpies (computed, gas phase, 298.15 K, ±2 kJ/mol)**

NCc1ccc(C(=O)O)cc1C(F)(F)F

bond: radicals formed; bond dissociation enthalpy (kJ/mol)
C-F: NCc1ccc(C(=O)O)cc1[C](F)F + [F] (fluorine atom); 502
C-H: NCc1ccc(C(=O)O)[c]c1C(F)(F)F + [H] (hydrogen atom); 481
C-H: NCc1c[c]c(C(=O)O)cc1C(F)(F)F + [H] (hydrogen atom); 476
C-H: NCc1[c]cc(C(=O)O)cc1C(F)(F)F + [H] (hydrogen atom); 474
O-H: NCc1ccc(C([O])=O)cc1C(F)(F)F + [H] (hydrogen atom); 460
C-O: NCc1ccc([C]=O)cc1C(F)(F)F + [OH] (hydroxyl radical); 460
C-C: NCc1[c]cc(C(=O)O)cc1 + F[C](F)F; 456
C-C: NCc1cc[c]cc1C(F)(F)F + O=[C]O; 448
N-H: [NH]Cc1ccc(C(=O)O)cc1C(F)(F)F + [H] (hydrogen atom); 424
C-C: [CH2]N + O=C(O)c1cc[c]c(C(F)(F)F)c1; 403
C-H: N[CH]c1ccc(C(=O)O)cc1C(F)(F)F + [H] (hydrogen atom); 325
C-N: [NH2] (amino radical) + [CH2]c1ccc(C(=O)O)cc1C(F)(F)F; 304

NCc1ccc(C(F)(F)F)cc1C=O

C-F: NCc1ccc([C](F)F)cc1C=O + [F] (fluorine atom); 498
C-H: NCc1ccc(C(F)(F)F)[c]c1C=O + [H] (hydrogen atom); 479
C-H: NCc1c[c]c(C(F)(F)F)cc1C=O + [H] (hydrogen atom); 477
C-H: NCc1[c]cc(C(F)(F)F)cc1C=O + [H] (hydrogen atom); 474
C-C: NCc1cc[c]cc1C=O + F[C](F)F; 461
N-H: [NH]Cc1ccc(C(F)(F)F)cc1C=O + [H] (hydrogen atom); 417
C-C: NCc1[c]cc(C(F)(F)F)cc1 + [CH]=O (formyl radical); 410
C-C: [CH2]N + O=Cc1[c]ccc(C(F)(F)F)c1; 404
C-H: NCc1ccc(C(F)(F)F)cc1[C]=O + [H] (hydrogen atom); 381
C-H: N[CH]c1ccc(C(F)(F)F)cc1C=O + [H] (hydrogen atom); 320
C-N: [NH2] (amino radical) + [CH2]c1ccc(C(F)(F)F)cc1C=O; 307

NCc1ccc(O)c(CO)c1

C-O: NCc1cc[c]c(CO)c1 + [OH] (hydroxyl radical); 481
C-H: NCc1c[c]c(O)c(CO)c1 + [H] (hydrogen atom); 480
C-H: NCc1[c]c(CO)c(O)cc1 + [H] (hydrogen atom); 471
C-H: NCc1[c]cc(O)c(CO)c1 + [H] (hydrogen atom); 471
O-H: NCc1ccc(O)c(C[O])c1 + [H] (hydrogen atom); 443
C-C: NCc1c[c]c(O)cc1 + [CH2]O; 431
N-H: [NH]Cc1ccc(O)c(CO)c1 + [H] (hydrogen atom); 418
C-C: [CH2]N + OCc1c[c]ccc1O; 402
O-H: NCc1ccc([O])c(CO)c1 + [H] (hydrogen atom); 362
C-H: NCc1ccc(O)c([CH]O)c1 + [H] (hydrogen atom); 354
C-O: [CH2]c1cc(CN)ccc1O + [OH] (hydroxyl radical); 353
C-H: N[CH]c1ccc(O)c(CO)c1 + [H] (hydrogen atom); 339
C-N: [NH2] (amino radical) + [CH2]c1ccc(O)c(CO)c1; 304

Nc1ccc(-c2ccccc2)c(S)c1

C-C: Nc1cc[c]c(S)c1 + [c]1ccccc1 (phenyl radical); 495
C-H: Nc1[c]cc(-c2ccccc2)c(S)c1 + [H] (hydrogen atom); 476
C-H: Nc1[c]c(S)c(-c2ccccc2)cc1 + [H] (hydrogen atom); 474
C-H: Nc1ccc(-c2cc[c]cc2)c(S)c1 + [H] (hydrogen atom); 472
C-H: Nc1c[c]c(-c2ccccc2)c(S)c1 + [H] (hydrogen atom); 471
C-H: Nc1ccc(-c2c[c]ccc2)c(S)c1 + [H] (hydrogen atom); 471
C-H: Nc1ccc(-c2[c]cccc2)c(S)c1 + [H] (hydrogen atom); 470
C-N: [NH2] (amino radical) + Sc1c[c]ccc1-c1ccccc1; 437
N-H: [NH]c1ccc(-c2ccccc2)c(S)c1 + [H] (hydrogen atom); 380
C-S: Nc1c[c]c(-c2ccccc2)cc1 + [SH] (sulfanyl radical); 363
S-H: Nc1ccc(-c2ccccc2)c([S])c1 + [H] (hydrogen atom); 340

Nc1ccc(Br)c(S)c1

C-H: Nc1[c]cc(Br)c(S)c1 + [H] (hydrogen atom); 477
C-H: Nc1[c]c(S)c(Br)cc1 + [H] (hydrogen atom); 476
C-H: Nc1c[c]c(Br)c(S)c1 + [H] (hydrogen atom); 474
C-N: [NH2] (amino radical) + Sc1c[c]ccc1Br; 439
N-H: [NH]c1ccc(Br)c(S)c1 + [H] (hydrogen atom); 383
C-S: Nc1c[c]c(Br)cc1 + [SH] (sulfanyl radical); 372
C-Br: Nc1cc[c]c(S)c1 + [Br] (bromine atom); 347
S-H: Nc1ccc(Br)c([S])c1 + [H] (hydrogen atom); 345

Nc1ccc(C=O)c(O)c1

C-O: Nc1c[c]c(C=O)cc1 + [OH] (hydroxyl radical); 500
C-H: Nc1[c]c(O)c(C=O)cc1 + [H] (hydrogen atom); 486
C-H: Nc1[c]cc(C=O)c(O)c1 + [H] (hydrogen atom); 480
C-H: Nc1c[c]c(C=O)c(O)c1 + [H] (hydrogen atom); 474
C-C: Nc1cc[c]c(O)c1 + [CH]=O (formyl radical); 460
C-N: [NH2] (amino radical) + O=Cc1cc[c]cc1O; 447
O-H: Nc1ccc(C=O)c([O])c1 + [H] (hydrogen atom); 403
N-H: [NH]c1ccc(C=O)c(O)c1 + [H] (hydrogen atom); 396
C-H: Nc1ccc([C]=O)c(O)c1 + [H] (hydrogen atom); 389